Computed bonds broken and formed (isolated molecules, 298.15 K, bond dissociation enthalpies in kJ/mol, ±2 kJ/mol):

C#Cc1ccc(N(C)C)[nH]1 + BrBr -> C#CBr + CN(C)c1ccc(Br)[nH]1: ΔH 50 kJ/mol
  broken: C-C in C#Cc1ccc(N(C)C)[nH]1 619, Br-Br in BrBr 192
  formed: C-Br in C#CBr 399, C-Br in CN(C)c1ccc(Br)[nH]1 362

C=CC=Cc1ccccc1 + OO -> C=C(O)C=Cc1ccccc1 + O: ΔH -287 kJ/mol
  broken: C-H in C=CC=Cc1ccccc1 411, O-O in OO 210
  formed: C-O in C=C(O)C=Cc1ccccc1 412, H-O in O 496

C=C(C)C(Cl)CCS(C)(=O)=O + ClCl -> C=C(CCl)C(Cl)CCS(C)(=O)=O + Cl: ΔH -116 kJ/mol
  broken: C-H in C=C(C)C(Cl)CCS(C)(=O)=O 373, Cl-Cl in ClCl 242
  formed: C-Cl in C=C(CCl)C(Cl)CCS(C)(=O)=O 300, H-Cl in Cl 431

COS(=O)(=O)c1cccc(C(F)(F)F)c1 + CCl -> C + COS(=O)(=O)c1ccc(Cl)c(C(F)(F)F)c1: ΔH -2 kJ/mol
  broken: H-C in COS(=O)(=O)c1cccc(C(F)(F)F)c1 480, C-Cl in CCl 350
  formed: H-C in C 438, C-Cl in COS(=O)(=O)c1ccc(Cl)c(C(F)(F)F)c1 394